**Tautomers, computed (gas phase, 298.15 K, ±0.4 to 0.8 kcal/mol)**

tautomer A,tautomer B,ΔH (A to B) (kcal/mol),ΔG (A to B) (kcal/mol)
O=C(O)CNOc1ccccc1,OC(O)=CNOc1ccccc1,21.4,21.5
CC(=O)OC1C=CC1,C=C(O)OC1C=CC1,25.4,26.1
N#CC1CCC(=O)C(C2CC2)C1,N#CC1CC=C(O)C(C2CC2)C1,9.3,9.5
N#CC1CCC(=O)C(C2CC2)C1,N#CC1CCC(O)=C(C2CC2)C1,6.8,6.9
CC(=O)NC1CCC=C1CCl,C=C(O)NC1CCC=C1CCl,25.5,25.9
CC(=O)NC1CCC=C1CCl,CC(O)=NC1CCC=C1CCl,12.2,12.3
CCOC(=O)C(N)CN,CCOC(O)C(=N)CN,17.9,18.1
CCOC(=O)C(N)CN,CCOC(O)C(N)=CN,19.7,19.7
CCOC(=O)C(N)CN,CCOC(O)C(N)C=N,18.6,18.9
CCOC(=O)C(N)CN,CCOC(O)=C(N)CN,25.3,25.1
CN(C(=O)Nc1onnc1N(O)CCO)C1CS1,CN(C(O)=Nc1onnc1N(O)CCO)C1CS1,7.5,6.6
CN(C(=O)Nc1onnc1N(O)CCO)C1CS1,CN(C(=O)N=c1o[nH]nc1N(O)CCO)C1CS1,15.5,15.1
CS(=O)(=O)C(O)C(=O)OCC=O,CS(=O)(=O)C(O)C(=O)OC=CO,4.4,4.9
CS(=O)(=O)C(O)C(=O)OCC=O,CS(=O)(=O)C(=O)C(O)OCC=O,21.0,20.6
CS(=O)(=O)C(O)C(=O)OCC=O,CS(=O)(=O)C(O)=C(O)OCC=O,19.5,19.8
CS(=O)(=O)C(O)C(=O)OCC=O,CS(=O)(=O)C(O)=C(O)OC=CO,25.3,25.3
Oc1ccnc(C2CC2)n1,O=c1cc[nH]c(C2CC2)n1,7.4,6.9
Oc1ccnc(C2CC2)n1,O=c1ccnc(C2CC2)[nH]1,-1.0,-1.1